**Bond lengths and angles, calculated (gas phase, atoms numbered as in the SMILES, hydrogens last)**

**O=C1[C@H](Br)CC[C@H]1c1ccncc1**

bond	length (Å)
O1=C2	1.201
C2-C3	1.525
C3-Br4	1.955
C3-C5	1.515
C5-C6	1.536
C6-C7	1.532
C7-C8	1.512
C8:C9	1.391
C9:C10	1.392
C10:N11	1.332
N11:C12	1.337
C12:C13	1.387
C7-C2	1.542
C13:C8	1.394

angle	value (degrees)
O1-C2-C3	125.6
O1-C2-C7	126.0
C3-C2-C7	108.4
C2-C3-Br4	105.6
C2-C3-C5	104.2
Br4-C3-C5	110.9
C3-C5-C6	103.8
C5-C6-C7	104.9
C6-C7-C8	116.4
C6-C7-C2	104.1
C8-C7-C2	108.4
C7-C8-C9	123.5
C7-C8-C13	119.3
C9-C8-C13	117.1

**O=C1[C@@H](Br)CC[C@H]1c1ccncc1**

bond	length (Å)
O1=C2	1.201
C2-C3	1.528
C3-Br4	1.956
C3-C5	1.517
C5-C6	1.533
C6-C7	1.535
C7-C8	1.500
C8:C9	1.389
C9:C10	1.391
C10:N11	1.333
N11:C12	1.337
C12:C13	1.388
C7-C2	1.534
C13:C8	1.393

angle	value (degrees)
O1-C2-C3	125.5
O1-C2-C7	126.2
C3-C2-C7	108.2
C2-C3-Br4	105.8
C2-C3-C5	104.4
Br4-C3-C5	110.6
C3-C5-C6	103.9
C5-C6-C7	103.9
C6-C7-C8	115.7
C6-C7-C2	104.1
C8-C7-C2	114.0
C7-C8-C9	121.5
C7-C8-C13	121.1
C9-C8-C13	117.4

**C#C[C@H](C)CC(C)C**

bond	length (Å)
C1#C2	1.206
C2-C3	1.465
C3-C4	1.529
C3-C5	1.533
C5-C6	1.526
C6-C7	1.524
C6-C8	1.524

angle	value (degrees)
C1-C2-C3	178.7
C2-C3-C4	110.5
C2-C3-C5	111.1
C4-C3-C5	110.7
C3-C5-C6	115.6
C5-C6-C7	112.0
C5-C6-C8	109.7
C7-C6-C8	110.4

**NS(=O)(=O)/C(=N/[C@H]1COc2cnoc21)c1cc(NC(F)F)on1**

bond	length (Å)
N1-S2	1.617
S2=O3	1.423
S2=O4	1.426
S2-C5	1.804
C5=N6	1.267
N6-C7	1.470
C7-C8	1.554
C8-O9	1.459
O9-C10	1.355
C10:C11	1.412
C11:N12	1.318
N12:O13	1.403
O13:C14	1.340
C5-C15	1.477
C15:C16	1.419
C16:C17	1.359
C17-N18	1.371
N18-C19	1.408
C19-F20	1.344
C19-F21	1.360
C17:O22	1.339
O22:N23	1.392
C14-C7	1.492
N23:C15	1.313
C14:C10	1.342

angle	value (degrees)
N1-S2-O3	107.8
N1-S2-O4	107.5
N1-S2-C5	106.5
O3-S2-O4	121.9
O3-S2-C5	106.3
O4-S2-C5	106.0
S2-C5-N6	116.3
S2-C5-C15	114.0
N6-C5-C15	129.6
C5-N6-C7	120.3
N6-C7-C8	110.5
N6-C7-C14	112.5
C8-C7-C14	97.2
C7-C8-O9	109.4

**NS(=O)(=O)/C(=N\[C@H]1COc2cnoc21)c1cc(NC(F)F)on1**

bond	length (Å)
N1-S2	1.615
S2=O3	1.427
S2=O4	1.422
S2-C5	1.821
C5=N6	1.267
N6-C7	1.462
C7-C8	1.571
C8-O9	1.457
O9-C10	1.355
C10:C11	1.412
C11:N12	1.318
N12:O13	1.404
O13:C14	1.337
C5-C15	1.479
C15:C16	1.417
C16:C17	1.357
C17-N18	1.374
N18-C19	1.416
C19-F20	1.359
C19-F21	1.344
C17:O22	1.342
O22:N23	1.394
C14-C7	1.487
N23:C15	1.312
C14:C10	1.340

angle	value (degrees)
N1-S2-O3	106.7
N1-S2-O4	108.3
N1-S2-C5	107.5
O3-S2-O4	121.8
O3-S2-C5	107.4
O4-S2-C5	104.3
S2-C5-N6	126.5
S2-C5-C15	116.6
N6-C5-C15	116.7
C5-N6-C7	124.2
N6-C7-C8	114.2
N6-C7-C14	110.1
C8-C7-C14	97.2
C7-C8-O9	109.4

**NCc1c[nH]c2cc(-c3ccccc3)ccc12**

bond	length (Å)
N1-C2	1.467
C2-C3	1.495
C3:C4	1.367
C4:N5	1.379
N5:C6	1.373
C6:C7	1.393
C7:C8	1.390
C8-C9	1.479
C9:C10	1.398
C10:C11	1.389
C11:C12	1.390
C12:C13	1.391
C13:C14	1.389
C8:C15	1.413
C15:C16	1.382
C16:C17	1.401
C17:C3	1.438
C17:C6	1.410
C14:C9	1.398

angle	value (degrees)
N1-C2-C3	115.4
C2-C3-C4	127.2
C2-C3-C17	126.7
C4-C3-C17	106.2
C3-C4-N5	110.1
C4-N5-C6	109.0
N5-C6-C7	130.1
N5-C6-C17	107.3
C7-C6-C17	122.6
C6-C7-C8	118.1
C7-C8-C9	120.1
C7-C8-C15	119.8
C9-C8-C15	120.1
C8-C9-C10	120.8